Calculated enthalpies of homolysis of CPOC(F)(F)F (isolated molecules, 298.15 K, from a machine-learned potential, ±1.8 kJ/mol)

bond: radicals formed, enthalpy of homolysis (kJ/mol)
C-P: [CH3] (methyl radical) + FC(F)(F)O[PH], 310
C-O: CP[O] + F[C](F)F, 317
P-H: C[P]OC(F)(F)F + [H] (hydrogen atom), 326
O-P: C[PH] + [O]C(F)(F)F, 398
C-H: [CH2]POC(F)(F)F + [H] (hydrogen atom), 416
C-F: CPO[C](F)F + [F] (fluorine atom), 535